Isomers (calculated, isolated molecules, 298.15 K)

**C18H20N4O (±4 kJ/mol)**

isomer	ΔH relative to the lowest isomer listed (kJ/mol)
O=C(Nc1ccnc(/N=C/c2ccccc2)c1)N1CCCCC1	0
O=C(Nc1ccccn1)[C@@H]1CC[C@H]2Cc3cnncc3C[C@@H]2C1	22
CNc1ccc(CC[C@@H](OC)c2cnc3ncccc3n2)cc1	104
C#C[C@@H]1CCCC[C@H](NC(=O)Nc2ccc3nccnc3c2)C1	139
CC(C)(CCCc1ccc2cncc(O)c2c1)c1ccnnn1	175
N#C[C@H]1C[C@@H](/C=C\N=C\c2cnc3c(c2)[C@@H]2NCC[C@H]2OC3)C1	274

**C7H10F2 (±0.8 kJ/mol)**

isomer	ΔH relative to the lowest isomer listed (kJ/mol)
C=C(C)/C(C)=C/C(F)F	0
C=C(C)/C(C)=C\C(F)F	3

**C7H15BN2O3 (±2 kJ/mol)**

isomer	ΔH relative to the lowest isomer listed (kJ/mol)
CC(=O)N[C@@H]1CCCN(B(O)O)C1	0
CC(=O)N[C@@H]1CC[C@@H](B(O)O)NC1	108

**C14H15N (±1 kJ/mol)**

isomer	ΔH relative to the lowest isomer listed (kJ/mol)
C=C(C)/C=C/C=C/C=C/c1ccncc1	0
C=C(C)/C=C/C=C\C=C\c1ccncc1	6
C=C(C)/C=C/C=C/C=C\c1ccncc1	10
C=C(C)/C=C/C=C\C=C/c1ccncc1	17